Conformers (computed, gas phase, atoms numbered as in the SMILES, hydrogens last, ±0.1 kcal/mol)

CN(C)c1cccc(/C=C\CC(C)(C)C)c1

conformer	shape	energy above the lowest (kcal/mol)
1	C1-N2-C4-C5 20°; C7-C8-C9-C10 -127°; C9-C10-C11-C12 108°; C10-C11-C12-C13 -63°	0.00
2	C1-N2-C4-C5 -19°; C7-C8-C9-C10 128°; C9-C10-C11-C12 -103°; C10-C11-C12-C13 -56°	0.01
3	C1-N2-C4-C5 162°; C7-C8-C9-C10 54°; C9-C10-C11-C12 106°; C10-C11-C12-C13 -64°	0.07
4	C1-N2-C4-C5 162°; C7-C8-C9-C10 -41°; C9-C10-C11-C12 -135°; C10-C11-C12-C13 57°	0.17
5	C1-N2-C4-C5 -20°; C7-C8-C9-C10 -36°; C9-C10-C11-C12 -143°; C10-C11-C12-C13 -66°	0.24

CN(C)c1cccc(/C=C\CC(N)=O)c1

conformer	shape	energy above the lowest (kcal/mol)
1	C1-N2-C4-C5 -17°; C7-C8-C9-C10 145°; C9-C10-C11-C12 94°; C10-C11-C12-N13 4°; C11-C12-N13-H29 -176°	0.00
2	C1-N2-C4-C5 -18°; C7-C8-C9-C10 139°; C9-C10-C11-C12 107°; C10-C11-C12-N13 95°; C11-C12-N13-H29 3°	0.56
3	C1-N2-C4-C5 163°; C7-C8-C9-C10 -122°; C9-C10-C11-C12 94°; C10-C11-C12-N13 -77°; C11-C12-N13-H29 170°	1.59
4	C1-N2-C4-C5 -165°; C7-C8-C9-C10 -120°; C9-C10-C11-C12 95°; C10-C11-C12-N13 -80°; C11-C12-N13-H29 13°	1.62

CN(C)c1cccc(/C=C/CC2CC2)c1

conformer	shape	energy above the lowest (kcal/mol)
1	C1-N2-C4-C5 -161°; C7-C8-C9-C10 -10°; C9-C10-C11-C12 120°; C10-C11-C12-C13 82°	0.00
2	C1-N2-C4-C5 -164°; C7-C8-C9-C10 169°; C9-C10-C11-C12 120°; C10-C11-C12-C13 84°	0.01
3	C1-N2-C4-C5 -164°; C7-C8-C9-C10 13°; C9-C10-C11-C12 122°; C10-C11-C12-C13 82°	0.03
4	C1-N2-C4-C5 -164°; C7-C8-C9-C10 15°; C9-C10-C11-C12 4°; C10-C11-C12-C13 -153°	0.23
5	C1-N2-C4-C5 -163°; C7-C8-C9-C10 10°; C9-C10-C11-C12 118°; C10-C11-C12-C13 -153°	0.34

CN(C)c1cccc(/C=C/CF)c1

conformer	shape	energy above the lowest (kcal/mol)
1	C1-N2-C4-C5 19°; C7-C8-C9-C10 -178°; C9-C10-C11-F12 -121°	0.00
2	C1-N2-C4-C5 165°; C7-C8-C9-C10 -178°; C9-C10-C11-F12 121°	0.02
3	C1-N2-C4-C5 -22°; C7-C8-C9-C10 165°; C9-C10-C11-F12 121°	0.04
4	C1-N2-C4-C5 -17°; C7-C8-C9-C10 -12°; C9-C10-C11-F12 121°	0.05
5	C1-N2-C4-C5 162°; C7-C8-C9-C10 -7°; C9-C10-C11-F12 -1°	0.32

CN(C)c1cccc(/C=C/CO)c1

conformer	shape	energy above the lowest (kcal/mol)
1	C1-N2-C4-C5 -165°; C7-C8-C9-C10 168°; C9-C10-C11-O12 120°; C10-C11-O12-H27 -55°	0.00
2	C1-N2-C4-C5 17°; C7-C8-C9-C10 4°; C9-C10-C11-O12 119°; C10-C11-O12-H27 -53°	0.04
3	C1-N2-C4-C5 17°; C7-C8-C9-C10 -8°; C9-C10-C11-O12 119°; C10-C11-O12-H27 -53°	0.04
4	C1-N2-C4-C5 -163°; C7-C8-C9-C10 12°; C9-C10-C11-O12 7°; C10-C11-O12-H27 63°	0.61

CN(C)c1cccc(/C=C/CS)c1

conformer	shape	energy above the lowest (kcal/mol)
1	C1-N2-C4-C5 -20°; C7-C8-C9-C10 166°; C9-C10-C11-S12 -118°; C10-C11-S12-H27 57°	0.00
2	C1-N2-C4-C5 -18°; C7-C8-C9-C10 10°; C9-C10-C11-S12 117°; C10-C11-S12-H27 -57°	0.06
3	C1-N2-C4-C5 163°; C7-C8-C9-C10 169°; C9-C10-C11-S12 116°; C10-C11-S12-H27 -56°	0.06
4	C1-N2-C4-C5 162°; C7-C8-C9-C10 5°; C9-C10-C11-S12 -117°; C10-C11-S12-H27 57°	0.08